Effects of one substituent (calculated, isolated molecules, 298.15 K, from a machine-learned potential, ±2 kJ/mol)

Bond dissociation enthalpy

substituent,molecule,product,bond dissociation enthalpy (kJ/mol)
propynyl,CC#CC(F)COC,CC#C[CH]F + [CH2]OC,320.1
ethynyl,C#CC(F)COC,C#C[CH]F + [CH2]OC,320.9
trimethylsilyl,COCC(F)[Si](C)(C)C,[CH2]OC + C[Si](C)(C)[CH]F,346.7
H,COCCF,[CH2]OC + [CH2]F,367.3
bromo,COCC(F)Br,[CH2]OC + F[CH]Br,368.2
acetamido,COCC(F)NC(C)=O,[CH2]OC + CC(=O)N[CH]F,370.0
fluoro,COCC(F)F,[CH2]OC + F[CH]F,378.0

Deprotonation enthalpy

substituent,molecule,product,deprotonation enthalpy (kJ/mol)
acetamido,CC(=O)NCC(=O)NCOC(C)=O,CC(=O)NCC(=O)[N-]COC(C)=O,1435.0
hydroxy,CC(=O)OCNC(=O)CO,CC(=O)OC[N-]C(=O)CO,1447.2
acetyl,CC(=O)CC(=O)NCOC(C)=O,CC(=O)CC(=O)[N-]COC(C)=O,1451.4
acetoxy,CC(=O)OCNC(=O)COC(C)=O,CC(=O)OC[N-]C(=O)COC(C)=O,1461.8
phenyl,CC(=O)OCNC(=O)Cc1ccccc1,CC(=O)OC[N-]C(=O)Cc1ccccc1,1471.2
benzyl,CC(=O)OCNC(=O)CCc1ccccc1,CC(=O)OC[N-]C(=O)CCc1ccccc1,1472.6
cyclopropyl,CC(=O)OCNC(=O)CC1CC1,CC(=O)OC[N-]C(=O)CC1CC1,1477.3
ethyl,CCCC(=O)NCOC(C)=O,CCCC(=O)[N-]COC(C)=O,1481.2